Tautomeric equilibria (computed, isolated molecules, 298.15 K, machine-learned potential, ±0.3 kcal/mol):

tautomer A	tautomer B	ΔH (A to B) (kcal/mol)	ΔG (A to B) (kcal/mol)	B at equilibrium (%)
OC(O)=C1CC1F	O=C(O)C1CC1F	-37.6	-36.7	>99
OC(O)=CC1CC1	carboxymethylcyclopropane, O=C(O)CC1CC1	-23.7	-23.9	>99
OC(O)=CC1CC1S	O=C(O)CC1CC1S	-24.3	-24.3	>99
OC=C1CC1	formylcyclopropane, O=CC1CC1	-21.0	-20.8	>99
OC=C1CC1CCl	O=CC1CC1CCl	-19.1	-19.2	>99
NC1CCC(=CO)CC1	NC1CCC(C=O)CC1	-8.0	-8.1	>99